Geometry (computed, gas phase, Å, at the energy minimum)

NS(=O)(=O)c1ccnc(N(C=O)C(=O)CC(F)F)c1, C9H9F2N3O4S:

Rotational constants (GHz): 0.591, 0.176, 0.161

28
NS(=O)(=O)c1ccnc(N(C=O)C(=O)CC(F)F)c1 C9H9F2N3O4S
N 2.4522 -3.7738 0.0971
S 2.8542 -2.2625 0.5620
O 4.1166 -1.9607 -0.0263
O 2.6032 -2.1414 1.9590
C 1.6462 -1.2624 -0.2609
C 1.9069 -0.7542 -1.5264
C 0.9233 0.0247 -2.1181
N -0.2536 0.2878 -1.5420
C -0.4651 -0.1994 -0.3264
N -1.7278 0.1019 0.2548
C -2.5242 -0.9475 0.7369
O -2.1730 -2.0984 0.7272
C -2.2571 1.4060 0.2732
O -3.4177 1.6017 0.5430
C -1.3003 2.5368 -0.0207
C -1.7775 3.8068 0.6356
F -1.6422 3.7008 1.9827
F -0.9825 4.8325 0.2332
C 0.4506 -0.9775 0.3751
H 2.0497 -4.3251 0.8396
H 3.1904 -4.2313 -0.4151
H 2.8467 -0.9478 -2.0204
H 1.0759 0.4517 -3.0994
H -3.4804 -0.5888 1.1204
H -1.2535 2.6809 -1.0988
H -0.2923 2.3190 0.3281
H -2.8111 4.0574 0.4166
H 0.2426 -1.3374 1.3700

NS(=O)(=O)c1ccnc(O[C@@H]2OC[C@@H]2COc2nnns2)c1F, C10H10FN5O5S2:

Rotational constants (GHz): 0.350, 0.203, 0.154

33
NS(=O)(=O)c1ccnc(O[C@@H]2OC[C@@H]2COc2nnns2)c1F C10H10FN5O5S2
N 2.9388 -2.6138 0.2447
S 1.7296 -3.3246 1.0529
O 1.3422 -4.4745 0.3129
O 2.1082 -3.3906 2.4221
C 0.3790 -2.1669 0.9922
C -0.1578 -1.6496 2.1746
C -1.1463 -0.6927 2.0771
N -1.6066 -0.2187 0.9055
C -1.1086 -0.7189 -0.2052
O -1.5035 -0.2619 -1.4086
C -2.3639 0.8709 -1.3969
O -2.8255 1.0665 -2.7087
C -1.9823 2.2256 -2.8950
C -1.6073 2.2177 -1.4050
C -0.1350 2.2337 -1.1066
O 0.0463 2.4350 0.3189
C 1.0013 1.7522 0.9100
N 1.7796 0.8592 0.3523
N 2.6297 0.3327 1.2672
N 2.5443 0.7796 2.4582
S 1.3401 1.9527 2.5755
C -0.1150 -1.7081 -0.2054
F 0.3810 -2.1260 -1.3679
H 3.2153 -1.7198 0.6404
H 2.7707 -2.5814 -0.7513
H 0.2222 -1.9880 3.1263
H -1.5876 -0.2611 2.9645
H -3.1575 0.7188 -0.6732
H -2.5484 3.0815 -3.2524
H -1.1567 2.0068 -3.5740
H -2.1271 2.9802 -0.8303
H 0.3511 1.3104 -1.4100
H 0.3497 3.0731 -1.6049